Calculated forces (±0.009 eV/Å), one bond to hydrogen stretched or pressed. Atoms in the order of the SMILES, hydrogens last

molecule              bond    relaxed length (Å)  length (Å)  force on H, away from its neighbour (eV/Å)  energy above the relaxed shape (eV)
COC(CBr)(OC)c1ccncc1  C1–H14  1.085               1.194       -2.709                                      0.163
C#C/C=C(/O)CCO        O8–H16  0.958               1.149       -5.256                                      0.624